**Conformers, computed (gas phase, atoms numbered as in the SMILES, hydrogens last, ±0.1 kcal/mol)**

Cc1cc(C#Cc2nnsn2)cc(S(N)(=O)=O)c1:

conformer,shape,relative energy (kcal/mol)
1,C12-C13-S14-N15 -89°; C13-S14-N15-H24 114°,0.00
2,C12-C13-S14-N15 87°; C13-S14-N15-H24 116°,0.00
3,C12-C13-S14-N15 86°; C13-S14-N15-H24 115°,0.08
4,C12-C13-S14-N15 88°; C13-S14-N15-H24 67°,0.10
5,C12-C13-S14-N15 86°; C13-S14-N15-H24 -67°,0.18

Cc1cc(C#N)c(C(=O)O)c(N(C)[C@@H]2CCO2)c1N:

conformer,shape,relative energy (kcal/mol)
1,C4-C7-C8-O9 -96°; C7-C8-O10-H24 -178°; C7-C11-N12-C13 108°; C11-N12-C14-C15 37°; C11-C18-N19-H33 -167°; hydrogen bond N19-H···O17 1.90 Å,0.00
2,C4-C7-C8-O9 96°; C7-C8-O10-H24 177°; C7-C11-N12-C13 103°; C11-N12-C14-C15 37°; C11-C18-N19-H33 -167°; hydrogen bond N19-H···O17 1.88 Å,0.40
3,C4-C7-C8-O9 -15°; C7-C8-O10-H24 8°; C7-C11-N12-C13 116°; C11-N12-C14-C15 40°; C11-C18-N19-H33 -168°; hydrogen bond N19-H···O17 1.89 Å,1.49
4,C4-C7-C8-O9 4°; C7-C8-O10-H24 -2°; C7-C11-N12-C13 -110°; C11-N12-C14-C15 -162°; C11-C18-N19-H33 26°; hydrogen bond N19-H···O17 1.89 Å,1.91
5,C4-C7-C8-O9 55°; C7-C8-O10-H24 -11°; C7-C11-N12-C13 43°; C11-N12-C14-C15 178°; C11-C18-N19-H33 156°; hydrogen bond O10-H···O17 1.73 Å,2.25